## Deprotonation enthalpies, calculated (isolated molecules, 298.15 K, ±2 kJ/mol)

### CCOC1CCC(NC(=O)c2ccccc2)c2ccccc2S1

| ion formed | atom | deprotonation enthalpy (kJ/mol) |
| --- | --- | --- |
| CCOC1CCC([N-]C(=O)c2ccccc2)c2ccccc2S1 | N | 1449.2 |

### OCc1nc(Cl)cs1

| ion formed | atom | deprotonation enthalpy (kJ/mol) |
| --- | --- | --- |
| [O-]Cc1nc(Cl)cs1 | O | 1487.4 |

### NS(=O)(=O)Cc1ccco1

| ion formed | atom | deprotonation enthalpy (kJ/mol) |
| --- | --- | --- |
| [NH-]S(=O)(=O)Cc1ccco1 | N | 1429.5 |
| NS(=O)(=O)[CH-]c1ccco1 | C | 1479.1 |

### OB(O)CCC(Br)c1ccc(Cl)cc1

| ion formed | atom | deprotonation enthalpy (kJ/mol) |
| --- | --- | --- |
| [O-]B(O)CCC(Br)c1ccc(Cl)cc1 | O | 1437.8 |